# Geometry of COC(=O)[C@@H]1CC[C@@]23CCC[C@H]2O[C@H](N)[C@H]3SC1, C13H21NO3S (computed, gas phase, Å, at the energy minimum)

39
COC(=O)[C@@H]1CC[C@@]23CCC[C@H]2O[C@H](N)[C@H]3SC1
O -0.116 1.450 3.463
H 2.276 0.297 5.997
H 1.008 1.453 -1.320
H 0.183 1.885 -3.137
H -1.120 -0.709 1.579
H 1.558 1.816 5.388
C 1.477 0.732 5.408
C -0.613 -0.075 -2.681
C 0.929 0.000 1.840
H -1.289 1.499 -4.017
C -0.777 1.377 -3.066
C 0.817 0.583 -0.692
C 0.471 -2.009 -2.243
H 0.507 0.456 5.811
H -2.614 2.230 -2.179
N 0.021 -3.240 -2.811
C -0.417 -1.612 -1.022
O 1.638 0.198 4.088
C -0.487 -0.093 -1.157
O 0.443 -0.876 -3.157
H 1.910 -0.474 1.821
H 1.709 1.726 0.873
H -1.137 2.758 -1.403
H -0.029 1.697 0.961
H -1.568 -0.571 -2.921
C -1.627 1.900 -1.862
H 1.512 -2.133 -1.949
H -1.800 1.097 0.189
H 1.653 -0.097 -0.863
H -2.622 0.133 -1.028
H -1.415 -2.026 -1.183
H -0.144 -1.680 2.668
H -0.933 -3.166 -3.137
C -1.730 0.732 -0.833
C 0.747 0.652 3.192
H 0.602 -3.509 -3.592
C -0.122 -1.115 1.735
C 0.841 1.073 0.756
S 0.257 -2.357 0.482

Rotational constants (GHz): 0.708, 0.242, 0.199